Computed reaction enthalpies from bond strengths (gas phase, 298.15 K, bond dissociation enthalpies in kJ/mol, machine-learned potential, ±2 kJ/mol):

SC1CCCC1 + BrBr -> Br + SC1CCC(Br)C1: ΔH -57 kJ/mol
  broken: H-C in SC1CCCC1 403, Br-Br in BrBr 192
  formed: H-Br in Br 365, C-Br in SC1CCC(Br)C1 287

CC(C)C(Br)CC[N+](=O)[O-] + Br -> CBr + CCC(Br)CC[N+](=O)[O-]: ΔH 25 kJ/mol
  broken: C-C in CC(C)C(Br)CC[N+](=O)[O-] 363, Br-H in Br 365
  formed: C-Br in CBr 294, C-H in CCC(Br)CC[N+](=O)[O-] 409